## Calculated conformers of CCCC(=O)[C@H](O)S(C)(=O)=O (gas phase, atoms numbered as in the SMILES, hydrogens last, ±0.1 kcal/mol)

conformer: shape, energy above the lowest (kcal/mol)
- 1: C1-C2-C3-C4 70°; C2-C3-C4-O5 22°; C3-C4-C6-O7 -170°; C4-C6-O7-H20 -12°; C4-C6-S8-C9 165°; hydrogen bond O7-H···O5 1.95 Å, 0.00
- 2: C1-C2-C3-C4 -179°; C2-C3-C4-O5 7°; C3-C4-C6-O7 -173°; C4-C6-O7-H20 -12°; C4-C6-S8-C9 165°; hydrogen bond O7-H···O5 1.94 Å, 0.18
- 3: C1-C2-C3-C4 -71°; C2-C3-C4-O5 -16°; C3-C4-C6-O7 -179°; C4-C6-O7-H20 -9°; C4-C6-S8-C9 166°; hydrogen bond O7-H···O5 1.94 Å, 0.24
- 4: C1-C2-C3-C4 58°; C2-C3-C4-O5 -125°; C3-C4-C6-O7 -177°; C4-C6-O7-H20 -9°; C4-C6-S8-C9 166°; hydrogen bond O7-H···O5 1.93 Å, 0.47